# Deprotonation enthalpy by substituent, computed (isolated molecules, 298.15 K, from a machine-learned potential, ±0.02 eV)

substituent	molecule	product	deprotonation enthalpy (eV)
2-hydroxyethyl	COCCC(=O)C(O)CCO	COCCC(=O)C([O-])CCO	15.440
chloromethyl	COCCC(=O)C(O)CCl	COCCC(=O)C([O-])CCl	15.556
fluoromethyl	COCCC(=O)C(O)CF	COCCC(=O)C([O-])CF	15.632
propynyl	CC#CC(O)C(=O)CCOC	CC#CC([O-])C(=O)CCOC	15.634
2-furyl	COCCC(=O)C(O)c1ccco1	COCCC(=O)C([O-])c1ccco1	15.638
H	COCCC(=O)CO	COCCC(=O)C[O-]	15.946